Molecules in contact (calculated, isolated molecules, best geometry found, against the relaxed molecules far apart, machine-learned potential, ±0.4 kJ/mol)

pair	energy gained on contact (kJ/mol)	closest contact
CCCCCl with C1CO1	16.7	H···O 2.55 Å
C=C[C@@H]1C[C@@H]1[SiH3] with Clc1ccccc1	16.8	H···H 2.86 Å
COC[C@@H]1CO1 with CS	18.1	O···H 2.33 Å
CCC(C)=O with Fc1ccccc1	19.3	H···H 2.70 Å
S[C@@H]1C=C1Br with CC(C)=O	22.0	H···O 2.37 Å
CC=C=CCl with CC(N)=O	27.0	H···O 2.49 Å
CN(C)C with c1cnc[nH]1	37.9	N···H 1.91 Å
[SH-] with OO	102.3	S···H 2.24 Å